**Calculated deprotonation enthalpies (isolated molecules, 298.15 K, from a machine-learned potential, ±2 kJ/mol)**

COc1cccc(CN)n1

ion formed	atom	deprotonation enthalpy (kJ/mol)
COc1cccc(C[NH-])n1	N	1632.1

C#CCCC(=O)CC(=O)O

ion formed	atom	deprotonation enthalpy (kJ/mol)
C#CCCC(=O)[CH-]C(=O)O	C	1365.9
C#CCCC(=O)CC(=O)[O-]	O	1389.0
[C-]#CCCC(=O)CC(=O)O	C	1521.9

CC(=O)CC(=O)NO

ion formed	atom	deprotonation enthalpy (kJ/mol)
CC(=O)[CH-]C(=O)NO	C	1399.8
CC(=O)CC(=O)[N-]O	N	1411.1
[CH2-]C(=O)CC(=O)NO	C	1442.6
CC(=O)CC(=O)N[O-]	O	1446.5

CC(C)(C)C1COC(C(=O)O)C1

ion formed	atom	deprotonation enthalpy (kJ/mol)
CC(C)(C)C1COC(C(=O)[O-])C1	O	1425.5
CC(C)(C)C1CO[C-](C(=O)O)C1	C	1555.0

C#CCNCCO

ion formed	atom	deprotonation enthalpy (kJ/mol)
C#CCNCC[O-]	O	1551.5
[C-]#CCNCCO	C	1557.7
C#CC[N-]CCO	N	1567.6

NC(=O)C(N)C(=O)OCCO

ion formed	atom	deprotonation enthalpy (kJ/mol)
[NH-]C(=O)C(N)C(=O)OCCO	N	1437.2
NC(=O)[C-](N)C(=O)OCCO	C	1447.5
NC(=O)C(N)C(=O)OCC[O-]	O	1508.4
[NH-]C(C(N)=O)C(=O)OCCO	N	1513.5

C#CCC(CN)c1ccc(F)cc1

ion formed	atom	deprotonation enthalpy (kJ/mol)
[C-]#CCC(CN)c1ccc(F)cc1	C	1550.5
C#CCC(C[NH-])c1ccc(F)cc1	N	1605.6